Reaction thermochemistry, calculated (gas phase, 298.15 K, from a machine-learned potential, ±0.7 kcal/mol)

| reaction | type | ΔH (kcal/mol) |
| --- | --- | --- |
| [N-]=[N+]=NC(=O)C[N+](=O)[O-] = O=C=NC[N+](=O)[O-] + N#N | rearrangement of the acyl azide to the isocyanate | -58.4 |
| [N-]=[N+]=NC(=O)C[N+](=O)[O-] + ClCl = [N-]=[N+]=NC(=O)C(Cl)[N+](=O)[O-] + Cl | chlorination of a saturated carbon | -21.5 |
| [N-]=[N+]=NC(=O)C[N+](=O)[O-] + C = CC(=O)N=[N+]=[N-] + C[N+](=O)[O-] | exchange of groups with methane | -3.6 |
| [N-]=[N+]=NC(=O)C[N+](=O)[O-] + C = CC[N+](=O)[O-] + [N-]=[N+]=NC=O | exchange of groups with methane | 2.2 |
| [N-]=[N+]=NC(=O)C[N+](=O)[O-] + 3 [H][H] = [N-]=[N+]=NC(=O)CN + 2 O | reduction of the nitro group with hydrogen | -110.6 |
| [N-]=[N+]=NC(=O)C[N+](=O)[O-] + C#C = O=C(C[N+](=O)[O-])n1ccnn1 | addition of acetylene to the azide | -59.7 |
| [N-]=[N+]=NC(=O)C[N+](=O)[O-] + [H][H] = NC(=O)C[N+](=O)[O-] + N#N | reduction of the azide with hydrogen | -87.0 |
| CC(=O)c1cc2cccc(Cl)c2[nH]1 + CO = COC(C)(O)c1cc2cccc(Cl)c2[nH]1 | addition of methanol to the carbonyl group | -4.9 |
| CC(=O)c1cc2cccc(Cl)c2[nH]1 + NO = CC(=NO)c1cc2cccc(Cl)c2[nH]1 + O | oxime formation | -10.6 |
| CC(=O)c1cc2cccc(Cl)c2[nH]1 + O = CC(O)(O)c1cc2cccc(Cl)c2[nH]1 | hydration of the carbonyl group | -0.9 |
| CC(=O)c1cc2cccc(Cl)c2[nH]1 + C#N = CC(O)(C#N)c1cc2cccc(Cl)c2[nH]1 | addition of hydrogen cyanide to the carbonyl group | -4.6 |
| CC(=O)c1cc2cccc(Cl)c2[nH]1 + C = CC + O=Cc1cc2cccc(Cl)c2[nH]1 | exchange of groups with methane | 10.1 |
| CC(=O)c1cc2cccc(Cl)c2[nH]1 + C = CC=O + Cc1cc2cccc(Cl)c2[nH]1 | exchange of groups with methane | 12.2 |
| CC(=O)c1cc2cccc(Cl)c2[nH]1 + ClCl = CC(=O)c1cc2c(Cl)ccc(Cl)c2[nH]1 + Cl | chlorination of the aromatic ring | -29.5 |
| CC(=O)c1cc2cccc(Cl)c2[nH]1 + ClCl = CC(=O)c1[nH]c2c(Cl)cccc2c1Cl + Cl | chlorination of the aromatic ring | -26.6 |
| COOC1CCCC(Cl)C1 + O = COOC1CCCC(O)C1 + Cl | exchange of chlorine for hydroxyl | 5.3 |
| COOC1CCCC(Cl)C1 + ClCl = COOC1CCC(Cl)C(Cl)C1 + Cl | chlorination of a saturated carbon | -29.9 |
| COOC1CCCC(Cl)C1 = COOC1CC=CCC1 + Cl | loss of hydrogen chloride | 16.2 |
| COOC1CCCC(Cl)C1 = COOC1C=CCCC1 + Cl | loss of hydrogen chloride | 16.8 |
| COOC1CCCC(Cl)C1 + ClCl = COOC1CC(Cl)CC(Cl)C1 + Cl | chlorination of a saturated carbon | -29.9 |
| COOC1CCCC(Cl)C1 + [H][H] = CO + OC1CCCC(Cl)C1 | reduction of the peroxide with hydrogen | -67.2 |
| CC(C)(C)c1cccnc1CO + ClCl = CC(C)(C)c1cc(Cl)cnc1CO + Cl | chlorination of the aromatic ring | -28.6 |
| CC(C)(C)c1cccnc1CO = CC(C)(C)c1cccnc1C=O + [H][H] | loss of hydrogen from the alcohol | 19.2 |
| CC(C)(C)c1cccnc1CO + C = CC + CC(C)c1cccnc1CO | exchange of groups with methane | -0.1 |
| CC(C)(C)c1cccnc1CO + ClCl = CC(C)(C)c1cccnc1C(O)Cl + Cl | chlorination of a saturated carbon | -33.3 |
| CC(C)(C)c1cccnc1CO + O[N+](=O)[O-] = CC(C)(C)c1ccc([N+](=O)[O-])nc1CO + O | nitration of the aromatic ring with nitric acid | -29.1 |
| CC(C)(C)c1cccnc1CO + ClCl = CC(C)(CCl)c1cccnc1CO + Cl | chlorination of a saturated carbon | -28.7 |
| CC(C)(C)c1cccnc1CO + O[N+](=O)[O-] = CC(C)(C)c1cc([N+](=O)[O-])cnc1CO + O | nitration of the aromatic ring with nitric acid | -28.8 |
| CC(C)(C)c1cccnc1CO + C = CC(C)C + Cc1cccnc1CO | exchange of groups with methane | -1.9 |